## Electron affinities of radicals, calculated (isolated molecules, 298.15 K, ±0.019 eV)

radical: anion, electron affinity (eV)
COC1=N[N]C=N1: COc1nc[n-]n1, 2.973
COC1=NC=N[N]1: COc1ncn[n-]1, 2.974